## Conformers of O=S(=O)(Nc1cc(Br)ccn1)c1cnnn1B(O)O (computed, gas phase, atoms numbered as in the SMILES, hydrogens last, machine-learned potential, ±0.004 eV)

conformer: shape | energy above the lowest (eV)
1: O1-S2-N4-C5 -54°; S2-N4-C5-C6 47°; O1-S2-C12-C13 -7°; N15-N16-B17-O18 172°; N16-B17-O18-H25 -180°; hydrogen bond N4-H···O18 2.15 Å; hydrogen bond O19-H···N15 2.23 Å | 0.000
2: O1-S2-N4-C5 169°; S2-N4-C5-C6 43°; O1-S2-C12-C13 142°; N15-N16-B17-O18 10°; N16-B17-O18-H25 -2°; hydrogen bond O18-H···N15 2.22 Å; hydrogen bond O19-H···O1 1.83 Å | 0.006
3: O1-S2-N4-C5 171°; S2-N4-C5-C6 47°; O1-S2-C12-C13 -87°; N15-N16-B17-O18 -171°; N16-B17-O18-H25 7°; hydrogen bond O18-H···O3 1.84 Å; hydrogen bond O19-H···N15 2.18 Å | 0.084
4: O1-S2-N4-C5 -166°; S2-N4-C5-C6 -47°; O1-S2-C12-C13 -136°; N15-N16-B17-O18 163°; N16-B17-O18-H25 -11°; hydrogen bond O18-H···O1 1.82 Å | 0.108
5: O1-S2-N4-C5 45°; S2-N4-C5-C6 -44°; O1-S2-C12-C13 -99°; N15-N16-B17-O18 13°; N16-B17-O18-H25 -2°; hydrogen bond O18-H···N15 2.22 Å; hydrogen bond O19-H···O3 1.90 Å | 0.117